**Vibrations, calculated (isolated molecules, harmonic)**

**CCO[C@@]1([C@H](C)c2cnc[nH]2)CCC[C@H]1C(C)C, C15H26N2O**

Harmonic vibrations (cm^-1): 37, 52, 58, 61, 91, 105, 141, 143, 177, 199, 219, 232, 238, 256, 271, 280, 287, 302, 309, 334, 344, 361, 395, 455, 493, 545, 567, 589, 628, 646, 686, 695, 728, 756, 767, 825, 826, 843, 849, 866, 924, 926, 931, 935, 964, 975, 981, 1002, 1007, 1019, 1037, 1061, 1074, 1099, 1103, 1110, 1120, 1142, 1145, 1156, 1181, 1188, 1204, 1217, 1220, 1240, 1249, 1278, 1282, 1302, 1317, 1320, 1324, 1336, 1342, 1354, 1362, 1387, 1394, 1398, 1404, 1407, 1418, 1422, 1429, 1440, 1484, 1496, 1497, 1501, 1503, 1504, 1509, 1512, 1514, 1518, 1522, 1528, 1542, 1610, 3010, 3017, 3022, 3027, 3034, 3035, 3039, 3044, 3056, 3068, 3073, 3081, 3090, 3096, 3101, 3108, 3111, 3118, 3119, 3122, 3126, 3130, 3143, 3254, 3258, 3658
Zero-point energy: 1040.5 kJ/mol
Entropy at 298.15 K (vibrations below 60 cm^-1 counted as 60): 578.4 J/(mol K)
Rotational constants (GHz): 0.636, 0.313, 0.270

**COc1cccc(NCCc2ccccc2)c1, C15H17NO**

Harmonic vibrations (cm^-1): 21, 32, 43, 75, 94, 98, 195, 209, 224, 267, 282, 306, 354, 381, 412, 445, 459, 478, 498, 518, 577, 585, 628, 629, 641, 700, 713, 737, 766, 768, 784, 849, 855, 862, 872, 932, 940, 968, 972, 990, 1006, 1008, 1019, 1046, 1050, 1091, 1104, 1107, 1138, 1172, 1183, 1184, 1198, 1200, 1212, 1234, 1246, 1264, 1302, 1328, 1334, 1360, 1371, 1375, 1393, 1469, 1486, 1489, 1491, 1506, 1506, 1515, 1522, 1533, 1555, 1631, 1640, 1654, 1664, 3022, 3044, 3052, 3089, 3092, 3104, 3155, 3165, 3169, 3173, 3184, 3193, 3193, 3206, 3210, 3231, 3592
Zero-point energy: 757.4 kJ/mol
Entropy at 298.15 K (vibrations below 60 cm^-1 counted as 60): 516.1 J/(mol K)
Rotational constants (GHz): 1.005, 0.234, 0.219

**O=C([SiH3])C(=O)c1ccc([N+](=O)[O-])cc1, C8H7NO4Si**

Harmonic vibrations (cm^-1): 22, 25, 50, 74, 107, 146, 171, 215, 229, 288, 320, 335, 413, 415, 454, 488, 526, 560, 576, 633, 674, 692, 718, 748, 796, 822, 858, 872, 890, 921, 946, 966, 998, 1010, 1034, 1092, 1121, 1132, 1198, 1301, 1326, 1345, 1385, 1437, 1529, 1589, 1646, 1650, 1707, 1715, 2273, 2287, 2287, 3213, 3234, 3239, 3246
Zero-point energy: 358.5 kJ/mol
Entropy at 298.15 K (vibrations below 60 cm^-1 counted as 60): 486.8 J/(mol K)
Rotational constants (GHz): 2.110, 0.251, 0.227

**CC(=O)[C@@H](C)CCC(=O)O, C7H12O3**

Harmonic vibrations (cm^-1): 36, 40, 59, 107, 119, 176, 218, 246, 267, 299, 350, 414, 517, 531, 582, 605, 636, 660, 736, 820, 873, 924, 966, 988, 1012, 1034, 1108, 1115, 1141, 1171, 1207, 1222, 1286, 1321, 1326, 1380, 1394, 1411, 1414, 1430, 1470, 1472, 1476, 1485, 1507, 1511, 1767, 1811, 3039, 3042, 3054, 3059, 3060, 3101, 3110, 3113, 3119, 3124, 3163, 3773
Zero-point energy: 486.9 kJ/mol
Entropy at 298.15 K (vibrations below 60 cm^-1 counted as 60): 445.3 J/(mol K)
Rotational constants (GHz): 1.969, 0.787, 0.723